**Isomers (calculated, gas phase, 298.15 K, from a machine-learned potential, ±0.5 kcal/mol)**

C4H5F3N2O3S:

isomer	ΔH relative to the lowest isomer listed (kcal/mol)
O=C(O)CNC(=S)NOC(F)(F)F	0.0
COC(=O)NC(=S)NOC(F)(F)F	4.4
N[C@@H](OC(F)(F)F)[C@]1([N+](=O)[O-])CS1	54.4

C7H13NOS:

isomer	ΔH relative to the lowest isomer listed (kcal/mol)
CC(=O)C1CCN(S)CC1	0.0
C1C[C@@H]2SCNC[C@H]2CO1	0.0

C5H9FO2S:

isomer	ΔH relative to the lowest isomer listed (kcal/mol)
CS[C@@H](F)CCC(=O)O	0.0
O=C(O)CCSCCF	3.9
CSC[C@@H](F)OC(C)=O	4.2
CS[C@@H](F)COC(C)=O	9.6
CSCOC(=O)CCF	13.5
CSCC(=O)OCCF	13.9
O=C(CCO)SCCF	15.1
COC(=O)CSCCF	15.2
O=C(CCF)SCCO	15.8
COCSC(=O)CCF	26.8
C[S@@](=O)CC(=O)CCF	34.1
C[S@@](=O)C[C@@H](F)CC=O	37.0